## Reaction thermochemistry, computed (gas phase, 298.15 K, ±0.5 kcal/mol)

| reaction | type | reaction enthalpy (kcal/mol) | Gibbs energy of reaction (kcal/mol) |
| --- | --- | --- | --- |
| FCOCCCCl + hydrogen chloride (Cl) → CCCOCF + chlorine (ClCl) | reverse of the chlorination of a saturated carbon | 29.3 | 28.7 |